Calculated tautomers (isolated molecules, 298.15 K, from a machine-learned potential, ±0.6 kcal/mol)

tautomer A,tautomer B,ΔH (A to B) (kcal/mol),ΔG (A to B) (kcal/mol)
CS(=O)(=O)C1CC(=O)N(C(=O)O)C1,CS(=O)(=O)C1C=C(O)N(C(=O)O)C1,19.4,19.3